Electron affinities of radicals, calculated (gas phase, 298.15 K, from a machine-learned potential, ±0.5 kcal/mol):

radical,anion,electron affinity (kcal/mol)
C#CCCC(O)=C[CH]C#N,C#CCCC(O)=C[CH-]C#N,38.8
C#CCC=C([O])Cc1ccc(OC)cc1,C#CCC=C([O-])Cc1ccc(OC)cc1,49.0
C#CCCC([O])=CCO,C#CCCC([O-])=CCO,52.4
C#CCCC([O])=CCC#N,C#CCCC([O-])=CCC#N,59.7
C#CCCC([O])=CC(F)F,C#CCCC([O-])=CC(F)F,64.5
[C]#CCC=C(O)Cc1ccc(OC)cc1,[C-]#CCC=C(O)Cc1ccc(OC)cc1,80.4
[C]#CCCC(O)=CCO,[C-]#CCCC(O)=CCO,82.7
[C]#CCCC(O)=CCC#N,[C-]#CCCC(O)=CCC#N,87.8
[C]#CCCC(O)=CC(F)F,[C-]#CCCC(O)=CC(F)F,88.1